Calculated bond lengths and angles (isolated molecules, atoms numbered as in the SMILES, hydrogens last):

FC(F)(F)O/C=C\C=C\Br

bond	length (Å)
F1-C2	1.333
C2-F3	1.316
C2-F4	1.333
C2-O5	1.348
O5-C6	1.385
C6=C7	1.333
C7-C8	1.450
C8=C9	1.335
C9-Br10	1.875
C6-H11	1.078
C7-H12	1.081
C8-H13	1.081
C9-H14	1.079

angle	value (degrees)
F1-C2-F3	108.8
F1-C2-F4	107.0
F1-C2-O5	112.1
F3-C2-F4	108.8
F3-C2-O5	107.9
F4-C2-O5	112.1
C2-O5-C6	115.6
O5-C6-C7	119.8
C6-C7-C8	124.3
C7-C8-C9	121.5
C8-C9-Br10	122.6

COC(=O)CC(O)(O)S(C)(=O)=O

bond	length (Å)
C1-O2	1.437
O2-C3	1.323
C3=O4	1.216
C3-C5	1.502
C5-C6	1.520
C6-O7	1.370
C6-O8	1.388
C6-S9	1.878
S9-C10	1.765
S9=O11	1.437
S9=O12	1.442
C1-H13	1.086
C1-H14	1.083
C1-H15	1.086
C5-H16	1.085
C5-H17	1.092
O7-H18	0.969
O8-H19	0.971
C10-H20	1.088
C10-H21	1.084
C10-H22	1.086

angle	value (degrees)
C1-O2-C3	115.0
O2-C3-O4	123.5
O2-C3-C5	112.3
O4-C3-C5	124.2
C3-C5-C6	113.2
C5-C6-O7	107.7
C5-C6-O8	113.8
C5-C6-S9	110.3
O7-C6-O8	110.7
O7-C6-S9	105.6
O8-C6-S9	108.5
C6-S9-C10	106.4
C6-S9-O11	108.8
C6-S9-O12	104.7